## Geometry, computed (isolated molecules, Å, at the energy minimum)

### O=[N+]([O-])c1ncc2cscc2c1S, C7H4N2O2S2

Rotational constants (GHz): 1.289, 0.455, 0.343

17
O=[N+]([O-])c1ncc2cscc2c1S C7H4N2O2S2
O -0.11 -3.62 -0.49
N -0.88 -2.71 -0.23
O -2.05 -2.86 0.09
C -0.34 -1.34 -0.31
N 0.53 -1.20 -1.34
C 1.13 -0.06 -1.50
C 0.93 1.03 -0.61
C 1.50 2.29 -0.63
S 0.91 3.23 0.65
C -0.11 2.01 1.24
C -0.00 0.87 0.47
C -0.68 -0.39 0.62
S -1.76 -0.50 1.99
H 1.81 0.03 -2.34
H 2.22 2.69 -1.32
H -0.73 2.17 2.10
H -2.36 -1.63 1.61

### COC(=O)c1nc(C(=O)O)nnc1C(F)(F)F, C7H4F3N3O4

Rotational constants (GHz): 0.645, 0.358, 0.249

21
COC(=O)c1nc(C(=O)O)nnc1C(F)(F)F C7H4F3N3O4
C 2.95 1.26 -1.73
O 1.88 0.44 -1.24
C 1.04 1.06 -0.44
O 1.08 2.21 -0.10
C -0.02 0.13 0.09
N 0.39 -0.91 0.78
C -0.59 -1.64 1.34
C -0.19 -2.85 2.16
O 0.95 -3.18 2.32
O -1.23 -3.50 2.69
N -1.89 -1.41 1.25
N -2.31 -0.39 0.51
C -1.40 0.38 -0.07
C -1.95 1.52 -0.91
F -3.16 1.25 -1.35
F -1.16 1.71 -1.97
F -1.99 2.64 -0.21
H 2.55 2.11 -2.27
H 3.56 1.60 -0.89
H 3.53 0.62 -2.38
H -2.04 -3.04 2.42

### CC(C)(C)[C@@H]1CC(=O)N(C#N)C1, C9H14N2O

Rotational constants (GHz): 1.819, 0.566, 0.481

26
CC(C)(C)[C@@H]1CC(=O)N(C#N)C1 C9H14N2O
C -1.98 -0.05 -1.14
C -0.45 -0.01 -1.12
C 0.03 0.99 -2.18
C 0.09 -1.39 -1.46
C 0.01 0.49 0.26
C 1.52 0.62 0.47
C 1.72 0.51 1.96
O 2.68 0.80 2.62
N 0.54 -0.04 2.48
C 0.40 -0.40 3.76
N 0.23 -0.72 4.86
C -0.46 -0.36 1.45
H -2.34 -0.35 -2.13
H -2.37 -0.77 -0.42
H -2.40 0.93 -0.91
H 1.12 1.01 -2.23
H -0.33 2.00 -1.96
H -0.34 0.71 -3.16
H 1.18 -1.42 -1.48
H -0.26 -2.16 -0.77
H -0.25 -1.68 -2.46
H -0.43 1.48 0.40
H 2.07 -0.20 0.01
H 1.94 1.55 0.11
H -0.43 -1.43 1.23
H -1.45 -0.10 1.80

### NC(=O)CC(=O)/N=C/C(=O)O, C5H6N2O4

Rotational constants (GHz): 3.154, 0.425, 0.401

17
NC(=O)CC(=O)/N=C/C(=O)O C5H6N2O4
N 2.72 1.32 0.98
C 1.93 1.82 0.01
O 2.27 2.70 -0.76
C 0.50 1.30 -0.05
C 0.18 -0.06 0.50
O 0.86 -0.71 1.26
N -1.11 -0.51 0.10
C -1.19 -1.66 -0.44
C -2.55 -2.18 -0.82
O -2.69 -3.26 -1.33
O -3.56 -1.36 -0.54
H 3.68 1.63 1.00
H 2.45 0.49 1.48
H -0.13 2.01 0.48
H 0.18 1.35 -1.09
H -0.35 -2.31 -0.64
H -3.19 -0.56 -0.14

### NC(=O)CC(=O)/N=C\C(=O)O, C5H6N2O4

Rotational constants (GHz): 1.825, 0.764, 0.653

17
NC(=O)CC(=O)/N=C\C(=O)O C5H6N2O4
N -0.07 2.39 1.17
C -0.17 2.08 -0.14
O 0.37 2.71 -1.03
C -1.10 0.92 -0.49
C -1.07 -0.25 0.47
O -1.09 -0.17 1.67
N -1.21 -1.50 -0.16
C -0.22 -2.22 -0.50
C 1.20 -1.76 -0.31
O 1.50 -0.64 0.02
O 2.06 -2.74 -0.58
H 0.60 3.10 1.42
H -0.39 1.73 1.85
H -0.86 0.61 -1.50
H -2.12 1.31 -0.49
H -0.38 -3.19 -0.95
H 2.95 -2.38 -0.45

### C#CCO[C@@]1(CF)C[C@@H]2CCC[C@H](C(C)(C)C)[C@@H]21, C16H25FO

Rotational constants (GHz): 0.540, 0.334, 0.254

43
C#CCO[C@@]1(CF)C[C@@H]2CCC[C@H](C(C)(C)C)[C@@H]21 C16H25FO
C 1.67 -5.10 -1.29
C 1.02 -4.12 -1.54
C 0.22 -2.93 -1.87
O 0.34 -2.00 -0.80
C -0.61 -0.95 -0.84
C -0.41 -0.09 -2.08
F -1.04 -0.68 -3.17
C -2.09 -1.35 -0.63
C -2.21 -0.26 0.46
C -2.80 1.06 -0.04
C -2.15 2.26 0.65
C -0.64 2.27 0.47
C 0.00 1.02 1.06
C 1.55 1.01 1.09
C 2.05 2.25 1.83
C 2.19 0.97 -0.30
C 2.03 -0.23 1.87
C -0.67 -0.26 0.56
H 2.24 -5.96 -1.06
H 0.58 -2.50 -2.81
H -0.82 -3.22 -2.02
H 0.64 0.01 -2.32
H -0.85 0.90 -1.96
H -2.76 -1.28 -1.49
H -2.14 -2.36 -0.20
H -2.71 -0.56 1.37
H -3.88 1.06 0.12
H -2.66 1.16 -1.12
H -2.37 2.22 1.73
H -2.59 3.18 0.28
H -0.40 2.38 -0.60
H -0.23 3.16 0.96
H -0.29 1.04 2.13
H 1.57 2.35 2.80
H 1.87 3.16 1.26
H 3.13 2.18 2.00
H 3.26 1.11 -0.21
H 1.80 1.77 -0.94
H 2.02 0.01 -0.78
H 1.79 -1.15 1.34
H 3.12 -0.19 1.98
H 1.59 -0.26 2.86
H -0.39 -1.08 1.23